Isomers, calculated (isolated molecules, 298.15 K):

C18H28N4 (±0.3 kcal/mol):

isomer: ΔH relative to the lowest isomer listed (kcal/mol)
CC(C)C#C[C@]1(Cc2cnn[nH]2)CC[C@H](CN)[C@@H]2CCC[C@H]21: 9.4
CC(C)C#C[C@]1(Cc2cnn[nH]2)CC[C@@H](CN)[C@H]2CCC[C@H]21: 5.5
CC(C)C#C[C@]1(Cc2cnn[nH]2)CC[C@H](CN)[C@@H]2CCC[C@@H]21: 2.6
CC(C)C#C[C@]1(Cc2cnn[nH]2)CC[C@H](CN)[C@H]2CCC[C@@H]21: 0.0

C8H8BrNS2 (±0.2 kcal/mol):

N[C@]1(Br)Sc2ccccc2[C@@H]1S: 0.6
N[C@]1(Br)Sc2ccccc2[C@H]1S: 0.0

C12H15FN2O2S2 (±0.8 kcal/mol):

Nc1ccc(O)c(S[C@H]2CC[C@H](/C=N/O)S[C@@H]2F)c1: 5.7
O=S(=O)(Nc1ccccc1F)[C@H]1N[C@@H]2CCSC[C@@H]21: 0.0

C14H17FN2OS2 (±0.3 kcal/mol):

O=C(Nc1ccccc1)N1CC[C@H]2[C@@H](SCF)S[C@@H]2C1: 7.1
O=C(Nc1ccccc1)N1CC[C@H]2[C@H](SCF)S[C@@H]2C1: 5.4
O=C(Nc1ccccc1)N1CC[C@H]2[C@@H](SCF)S[C@H]2C1: 1.5
O=C(Nc1ccccc1)N1CC[C@H]2[C@H](SCF)S[C@H]2C1: 0.0

C6H12N2O (±0.19 kcal/mol):

CC(=O)[C@H]1NCC[C@H]1N: 1.1
CC(=O)[C@H]1NCC[C@@H]1N: 0.0

C15H27NOS (±0.3 kcal/mol):

C1CCSC[C@H](N[C@H]2C[C@H]3CCCO[C@@H]3C2)CC1: 4.0
C1CCSC[C@H](N[C@H]2C[C@@H]3CCCO[C@@H]3C2)CC1: 1.7
C1CCSC[C@H](N[C@@H]2C[C@H]3CCCO[C@H]3C2)CC1: 1.7
C1CCSC[C@H](N[C@H]2C[C@H]3CCCO[C@H]3C2)CC1: 0.0